## Reaction enthalpies from bond strengths, calculated (gas phase, 298.15 K, bond dissociation enthalpies in kcal/mol, ±0.5 kcal/mol)

C=Cc1[nH]nnc1F + hydrogen peroxide (OO) -> Oc1[nH]nnc1F + vinyl alcohol (C=CO): ΔH -48.5 kcal/mol
  broken: C-C in C=Cc1[nH]nnc1F 127.2, O-O in hydrogen peroxide (OO) 50.1
  formed: C-O in Oc1[nH]nnc1F 116.1, C-O in vinyl alcohol (C=CO) 109.7